Calculated positions (Å), relaxed molecules. Atoms in the order of the SMILES, hydrogens last

Positions:
C1 2.168 1.495 0.375
C2 2.142 0.183 0.131
C3 1.579 -0.436 -1.110
C4 0.407 -1.393 -0.846
C5 -0.768 -0.679 -0.227
C6 -0.789 -0.536 1.288
O7 -0.798 0.812 1.722
N8 -1.648 -0.203 -1.016
C9 -2.786 0.520 -0.477
H10 2.601 1.893 1.282
H11 1.771 2.202 -0.343
H12 2.556 -0.497 0.870
H13 1.241 0.347 -1.790
H14 2.369 -0.994 -1.617
H15 0.083 -1.821 -1.792
H16 0.738 -2.207 -0.196
H17 0.058 -1.077 1.717
H18 -1.699 -0.990 1.685
H19 0.033 1.200 1.429
H20 -2.593 1.590 -0.556
H21 -3.654 0.292 -1.094
H22 -3.013 0.301 0.566

Bonds of each atom but hydrogen, with their lengths:
C1: C2 1.335, H10 1.081, H11 1.083
C2: C1 1.335, C3 1.497, H12 1.086
C3: C2 1.497, C4 1.536, H13 1.091, H14 1.092
C4: C3 1.536, C5 1.508, H15 1.088, H16 1.093
C5: C4 1.508, C6 1.522, N8 1.274
C6: C5 1.522, O7 1.416, H17 1.093, H18 1.092
O7: C6 1.416, H19 0.963
N8: C5 1.274, C9 1.452
C9: N8 1.452, H20 1.090, H21 1.089, H22 1.090

Double bonds: C1=C2, C5=N8

C5=N8 Z: C6 and C9 on the same side

SMILES: C=CCC/C(CO)=N/C

Positions:
C1 -0.353 0.833 -2.193
C2 0.395 -0.094 -1.249
C3 0.170 0.288 0.201
O4 0.102 1.450 0.562
N5 0.066 -0.756 1.064
C6 -0.087 -0.567 2.489
H7 -0.124 0.594 -3.229
H8 -0.076 1.866 -1.997
H9 -1.430 0.744 -2.051
H10 0.111 -1.135 -1.415
H11 1.470 -0.023 -1.429
H12 0.152 -1.685 0.696
H13 0.836 -0.785 3.025
H14 -0.349 0.473 2.654
H15 -0.881 -1.205 2.873

Bonds of each atom but hydrogen, with their lengths:
C1: C2 1.520, H7 1.088, H8 1.087, H9 1.090
C2: C1 1.520, C3 1.516, H10 1.092, H11 1.092
C3: C2 1.516, O4 1.219, N5 1.358
O4: C3 1.219
N5: C3 1.358, C6 1.446, H12 1.003
C6: N5 1.446, H13 1.089, H14 1.085, H15 1.089

Double bond: C3=O4

SMILES: CCC(=O)NC